Conformers of CC(C)(C)c1ccc(S(=O)(=O)c2ccc(SCCl)cc2)nc1, computed (isolated molecules, atoms numbered as in the SMILES, hydrogens last, machine-learned potential, ±0.4 kJ/mol):

conformer,shape,ΔE (kJ/mol)
1,C1-C2-C5-C6 0°; C7-C8-S9-O10 9°; C8-S9-C12-C13 88°; C14-C15-S16-C17 171°; C15-S16-C17-Cl18 78°,0.00
2,C1-C2-C5-C6 61°; C7-C8-S9-O10 125°; C8-S9-C12-C13 95°; C14-C15-S16-C17 11°; C15-S16-C17-Cl18 -79°,0.28
3,C1-C2-C5-C6 0°; C7-C8-S9-O10 7°; C8-S9-C12-C13 89°; C14-C15-S16-C17 -12°; C15-S16-C17-Cl18 80°,0.88
4,C1-C2-C5-C6 120°; C7-C8-S9-O10 122°; C8-S9-C12-C13 90°; C14-C15-S16-C17 89°; C15-S16-C17-Cl18 -72°,2.90
5,C1-C2-C5-C6 61°; C7-C8-S9-O10 13°; C8-S9-C12-C13 87°; C14-C15-S16-C17 -96°; C15-S16-C17-Cl18 71°,3.13